# Geometry (calculated, gas phase, Å, at the energy minimum)

## NCc1cccc(S[C@@H]2CCC[C@H]3CCCC[C@H]32)c1, C17H25NS

Rotational constants (GHz): 0.562, 0.211, 0.188

44
NCc1cccc(S[C@@H]2CCC[C@H]3CCCC[C@H]32)c1
N -0.385 -3.674 -4.155
C -0.594 -3.504 -2.716
C 0.546 -2.836 -1.988
C 1.610 -3.588 -1.489
C 2.697 -2.965 -0.887
C 2.730 -1.581 -0.765
C 1.667 -0.814 -1.245
S 1.718 0.954 -1.119
C 0.861 1.248 0.473
C 1.608 0.595 1.632
C 0.968 0.932 2.975
C -0.502 0.530 2.981
C -1.276 1.164 1.828
C -1.476 2.669 2.022
C -2.286 3.279 0.884
C -1.637 2.984 -0.463
C -1.440 1.484 -0.656
C -0.620 0.848 0.468
C 0.586 -1.449 -1.858
H -0.225 -2.770 -4.583
H 0.459 -4.209 -4.314
H -0.774 -4.490 -2.287
H -1.506 -2.924 -2.579
H 1.586 -4.667 -1.577
H 3.518 -3.558 -0.510
H 3.571 -1.086 -0.301
H 0.955 2.334 0.561
H 2.654 0.904 1.610
H 1.589 -0.490 1.492
H 1.501 0.416 3.775
H 1.069 2.002 3.172
H -0.969 0.800 3.930
H -0.564 -0.559 2.894
H -2.275 0.714 1.803
H -1.975 2.839 2.979
H -0.510 3.176 2.083
H -2.394 4.355 1.030
H -3.294 2.854 0.895
H -2.248 3.382 -1.275
H -0.673 3.496 -0.525
H -0.969 1.291 -1.620
H -2.422 1.001 -0.672
H -0.645 -0.241 0.340
H -0.231 -0.850 -2.241

## NCc1cccc2c1[C@@H](N)[C@@H](Cl)[C@]2(NN)C(=O)Oc1cnco1, C14H16ClN5O3

Rotational constants (GHz): 0.415, 0.162, 0.134

39
NCc1cccc2c1[C@@H](N)[C@@H](Cl)[C@]2(NN)C(=O)Oc1cnco1
N -4.176 -1.752 0.147
C -3.533 -1.342 -1.110
C -2.038 -1.342 -0.954
C -1.269 -2.355 -1.523
C 0.115 -2.400 -1.356
C 0.769 -1.415 -0.627
C 0.009 -0.392 -0.072
C -1.374 -0.358 -0.217
C -1.987 0.792 0.544
N -2.542 0.309 1.804
C -0.758 1.693 0.743
Cl -0.856 2.756 2.161
C 0.508 0.781 0.752
N 1.052 0.344 2.030
N 0.232 -0.518 2.812
C 1.622 1.513 -0.004
O 1.507 2.544 -0.602
O 2.784 0.811 0.047
C 3.844 1.281 -0.647
C 4.169 2.352 -1.407
N 5.491 2.184 -1.822
C 5.858 1.067 -1.303
O 4.904 0.443 -0.563
H -3.888 -2.693 0.383
H -5.181 -1.773 0.032
H -3.797 -1.982 -1.957
H -3.883 -0.335 -1.343
H -1.761 -3.124 -2.106
H 0.681 -3.203 -1.806
H 1.841 -1.441 -0.491
H -2.724 1.329 -0.064
H -2.943 1.082 2.322
H -3.278 -0.359 1.592
H -0.673 2.357 -0.111
H 1.245 1.158 2.600
H 0.413 -1.462 2.501
H -0.759 -0.321 2.674
H 3.574 3.199 -1.678
H 6.807 0.570 -1.378

## NCc1cccc2c1[C@@H](N)[C@H](Cl)[C@@]2(NN)C(=O)Oc1cnco1, C14H16ClN5O3

Rotational constants (GHz): 0.353, 0.171, 0.144

39
NCc1cccc2c1[C@@H](N)[C@H](Cl)[C@@]2(NN)C(=O)Oc1cnco1
N 2.439 -1.973 3.941
C 1.884 -2.281 2.629
C 1.770 -1.052 1.760
C 2.508 0.100 2.028
C 2.444 1.215 1.191
C 1.646 1.205 0.054
C 0.918 0.053 -0.215
C 0.960 -1.054 0.623
C 0.052 -2.163 0.123
N -1.204 -2.355 0.847
C -0.249 -1.724 -1.324
Cl 0.892 -2.551 -2.432
C -0.008 -0.177 -1.391
N 0.537 0.372 -2.606
N -0.382 0.146 -3.675
C -1.331 0.528 -1.104
O -2.314 0.009 -0.653
O -1.229 1.858 -1.336
C -2.291 2.641 -1.048
C -3.550 2.511 -0.570
N -4.113 3.787 -0.523
C -3.191 4.568 -0.959
O -2.034 3.944 -1.306
H 2.601 -2.826 4.458
H 1.783 -1.420 4.478
H 2.561 -2.988 2.142
H 0.909 -2.777 2.676
H 3.149 0.113 2.898
H 3.031 2.091 1.428
H 1.590 2.056 -0.609
H 0.568 -3.122 0.110
H -1.021 -2.535 1.824
H -1.773 -1.519 0.790
H -1.246 -2.014 -1.634
H 1.432 -0.070 -2.784
H -0.198 -0.744 -4.126
H -0.251 0.885 -4.351
H -4.075 1.628 -0.270
H -3.215 5.635 -1.082